Conformers, calculated (isolated molecules, atoms numbered as in the SMILES, hydrogens last, ±0.1 kcal/mol)

CN(C)C/C(O)=C/C(F)F

conformer,shape,relative energy (kcal/mol)
1,C1-N2-C4-C5 -74°; N2-C4-C5-O6 -38°; C4-C5-O6-H19 15°; C5-C7-C8-F9 -120°; hydrogen bond O6-H···N2 2.03 Å,0.00
2,C1-N2-C4-C5 -78°; N2-C4-C5-O6 164°; C4-C5-O6-H19 176°; C5-C7-C8-F9 11°,3.56
3,C1-N2-C4-C5 -67°; N2-C4-C5-O6 -62°; C4-C5-O6-H19 179°; C5-C7-C8-F9 -104°,5.17
4,C1-N2-C4-C5 71°; N2-C4-C5-O6 -72°; C4-C5-O6-H19 179°; C5-C7-C8-F9 -7°,5.20

CN(C)C/C(O)=C\C(F)F

conformer,shape,relative energy (kcal/mol)
1,C1-N2-C4-C5 77°; N2-C4-C5-O6 33°; C4-C5-O6-H19 -11°; C5-C7-C8-F9 66°; hydrogen bond O6-H···N2 1.97 Å,0.00
2,C1-N2-C4-C5 -174°; N2-C4-C5-O6 -120°; C4-C5-O6-H19 -177°; C5-C7-C8-F9 116°,3.45
3,C1-N2-C4-C5 62°; N2-C4-C5-O6 -83°; C4-C5-O6-H19 178°; C5-C7-C8-F9 126°,4.43
4,C1-N2-C4-C5 -70°; N2-C4-C5-O6 129°; C4-C5-O6-H19 176°; C5-C7-C8-F9 -177°,4.43

CN(C)C/C(O)=C/C(N)=O

conformer,shape,relative energy (kcal/mol)
1,C1-N2-C4-C5 -76°; N2-C4-C5-O6 162°; C4-C5-O6-H19 178°; C5-C7-C8-N9 -180°; C7-C8-N9-H21 -7°; hydrogen bond O6-H···O10 1.66 Å,0.00
2,C1-N2-C4-C5 68°; N2-C4-C5-O6 -73°; C4-C5-O6-H19 179°; C5-C7-C8-N9 -180°; C7-C8-N9-H21 5°; hydrogen bond O6-H···O10 1.66 Å,1.60
3,C1-N2-C4-C5 -67°; N2-C4-C5-O6 -63°; C4-C5-O6-H19 -179°; C5-C7-C8-N9 179°; C7-C8-N9-H21 178°; hydrogen bond O6-H···O10 1.68 Å,1.84

CN(C)C/C(O)=C\C(N)=O

conformer,shape,relative energy (kcal/mol)
1,C1-N2-C4-C5 -82°; N2-C4-C5-O6 -23°; C4-C5-O6-H19 6°; C5-C7-C8-N9 -175°; C7-C8-N9-H21 172°; hydrogen bond O6-H···N2 1.88 Å,0.00
2,C1-N2-C4-C5 -176°; N2-C4-C5-O6 -108°; C4-C5-O6-H19 -178°; C5-C7-C8-N9 -22°; C7-C8-N9-H21 -20°; hydrogen bond N9-H···N2 1.99 Å,3.93
3,C1-N2-C4-C5 76°; N2-C4-C5-O6 34°; C4-C5-O6-H19 -12°; C5-C7-C8-N9 -36°; C7-C8-N9-H21 -30°; hydrogen bond O6-H···N2 1.96 Å,4.50